Bonds broken and formed (computed, gas phase, 298.15 K, bond dissociation enthalpies in kJ/mol, from a machine-learned potential, ±3 kJ/mol)

O=[N+]([O-])c1ccc(C2OC2B(O)O)cc1 + N -> Nc1ccc(C2OC2B(O)O)cc1 + O=[NH+][O-]; broken C-N in O=[N+]([O-])c1ccc(C2OC2B(O)O)cc1 308.4, N-H in N 448.6; formed C-N in Nc1ccc(C2OC2B(O)O)cc1 437.0, N-H in O=[NH+][O-] 294.5; ΔH 757.0 - 731.5 = 25.5 kJ/mol